**Isomers (calculated, isolated molecules, 298.15 K, machine-learned potential, ±0.013 eV)**

C5H10ClNO

isomer: enthalpy above the lowest of these (eV)
C=CCC[C@](N)(O)Cl: 0.000
C=CC[C@](N)(O)CCl: 0.061
NC/C=C(\O)CCCl: 0.093
NCC/C(O)=C/CCl: 0.105
C=C[C@](N)(O)CCCl: 0.189
N[C@](O)(Cl)CC1CC1: 0.224
N[C@](O)(CCl)C1CC1: 0.314
CN(C)CC(=O)CCl: 0.477

C11H11NO3

Nc1ccc(/C(O)=C/C(=O)CC=O)cc1: 0.000
Nc1ccc(/C(O)=C\C(=O)CC=O)cc1: 0.562

C13H15ClN2O3S

O=[N+]([O-])[C@]1(CCO)CC[C@@H]1C[C@@H](C#CCl)c1nccs1: 0.000
O=[N+]([O-])[C@]1(CCO)CC[C@H]1C[C@@H](C#CCl)c1nccs1: 0.023
O=[N+]([O-])[C@]1(CCO)CC[C@H]1C[C@H](C#CCl)c1nccs1: 0.040
O=[N+]([O-])[C@]1(CCO)CC[C@@H]1C[C@H](C#CCl)c1nccs1: 0.041